**Enthalpies of isomers of C8H16N2S, computed (gas phase, 298.15 K, machine-learned potential, ±0.02 eV)**

isomer: ΔH relative to the lowest isomer listed (eV)
N[C@@H]1C[C@@H]2NCCC[C@H]2CS1: 0.000
N[C@@]12CCCS[C@H]1CNCC2: 0.067
C[C@@H]1CS[C@@H]2[C@H]1CNC[C@H]2N: 0.122
NC[C@@H]1C[C@@H]2CSCN[C@@H]2C1: 0.330
CC[C@@H]1NC[C@@H]2NCC[C@@H]2S1: 0.466
CN[C@@H]1CS[C@@H]2NCCC[C@H]12: 0.488
CN(C)[C@@]12NCC[C@@H]1CCS2: 0.637
C1C[C@@H]2CCNC[C@H]2SCN1: 0.643
C1C[C@@H]2CSCN[C@H]2CCN1: 0.655
C1CC[C@@H]2SCNC[C@H]2NC1: 0.656
C[C@@H]1C[C@@]2(N)CS[C@H](CN)[C@@H]12: 0.676
NN[C@@H]1CSC[C@@H]2CCC[C@H]21: 1.019